## Bonds broken and formed (computed, isolated molecules, 298.15 K, bond dissociation enthalpies in kJ/mol, ±2 kJ/mol)

C=C=CCP(C)C + ClCl -> C=C=CC(Cl)P(C)C + Cl: ΔH -119.4 kJ/mol
  broken: C-H in C=C=CCP(C)C 360.7, Cl-Cl in ClCl 242.0
  formed: C-Cl in C=C=CC(Cl)P(C)C 291.0, H-Cl in Cl 431.1

C=C=CCS(C)(=O)=O + C -> C=C=CC + CS(C)(=O)=O: ΔH 13.7 kJ/mol
  broken: C-C in C=C=CCS(C)(=O)=O 347.9, C-H in C 438.0
  formed: C-C in C=C=CC 334.5, C-H in CS(C)(=O)=O 437.7

C=C=CC[N+](=O)[O-] + CCl -> CC=C=CC[N+](=O)[O-] + Cl: ΔH -39.5 kJ/mol
  broken: C-H in C=C=CC[N+](=O)[O-] 379.9, C-Cl in CCl 349.7
  formed: C-C in CC=C=CC[N+](=O)[O-] 338.0, H-Cl in Cl 431.1

C=C=CC[Si](C)(C)C + C -> CC=C=CC[Si](C)(C)C + [H][H]: ΔH 45.8 kJ/mol
  broken: C-H in C=C=CC[Si](C)(C)C 369.5, C-H in C 438.0
  formed: C-C in CC=C=CC[Si](C)(C)C 326.3, H-H in [H][H] 435.4

C=C=CCc1ccc(N)cc1 + F -> Nc1ccc(CF)cc1 + C=C=C: ΔH 54.1 kJ/mol
  broken: C-C in C=C=CCc1ccc(N)cc1 277.2, F-H in F 570.3
  formed: C-F in Nc1ccc(CF)cc1 414.3, C-H in C=C=C 379.1